Distorted molecules: calculated positions (Å) and forces (eV/Å, ±0.009); atoms in the order of the SMILES, hydrogens last

## C#C[C@@H](O)/C=C\C(=O)O

Energy above the relaxed shape: 11.611 eV

atom x y z Fx Fy Fz
C1 1.166 2.719 -1.616 16.924 32.108 -17.249
C2 0.740 1.940 -1.129 -15.388 -29.300 15.852
C3 0.022 0.641 -0.707 6.786 1.772 -1.301
O4 -0.245 -0.161 -1.808 3.423 2.791 -2.149
C5 0.869 -0.009 0.384 0.715 2.194 -2.993
C6 0.724 -0.958 1.199 -21.419 9.282 -23.100
C7 -0.911 -1.386 0.988 8.891 -3.396 9.582
O8 -1.724 -1.452 0.218 -4.616 0.795 -4.945
O9 -0.974 -2.224 2.270 -6.379 0.682 -3.960
H10 1.701 3.858 -1.993 -2.065 -4.580 1.176
H11 -0.785 1.014 -0.333 -5.471 1.650 2.525
H12 -0.813 -0.620 -1.322 -4.507 -4.566 1.465
H13 1.826 0.270 0.363 3.818 2.091 -0.339
H14 1.091 -1.255 1.803 14.613 -11.905 23.397
H15 -2.109 -2.479 1.992 4.675 0.383 2.037

## N=C(S)Cc1ccc(F)cc1

Energy above the relaxed shape: 6.430 eV

atom x y z Fx Fy Fz
N1 -1.116 -2.320 -2.165 2.707 7.317 0.196
C2 -1.519 -1.392 -1.338 3.262 -1.073 -4.334
S3 -2.704 -1.494 -0.205 -2.191 -0.411 2.006
C4 -0.739 -0.156 -1.548 5.169 -0.366 -3.100
C5 0.260 0.153 -0.507 -13.042 12.417 -2.845
C6 1.075 -0.486 0.028 13.428 -10.938 7.650
C7 1.845 -0.271 1.277 -1.403 5.029 1.738
C8 1.599 0.988 2.001 -3.497 -2.816 -3.932
F9 2.148 1.195 3.184 -0.036 0.535 -0.028
C10 0.303 1.886 1.498 3.771 -2.055 -1.532
C11 -0.257 1.617 0.246 7.810 -6.949 4.043
H12 -1.519 -3.111 -2.078 -3.836 -7.170 1.037
H13 -2.385 -0.355 0.395 -0.064 0.312 0.308
H14 0.105 -0.274 -2.512 -3.051 -0.219 2.049
H15 -1.149 0.779 -1.712 -2.000 1.202 -0.725
H16 1.459 -1.492 -0.364 -1.103 1.223 -0.035
H17 2.579 -0.937 1.725 -0.208 -0.098 -0.578
H18 0.331 2.864 1.905 -0.760 0.690 0.807
H19 -1.007 2.047 -0.155 -4.953 3.370 -2.724

## CC(C)/C=C/C(=O)OCC(C)C

Energy above the relaxed shape: 1.828 eV

atom x y z Fx Fy Fz
C1 -3.951 -1.971 -0.073 -0.368 8.481 -0.225
C2 -2.737 -2.142 0.686 1.379 -2.094 0.775
C3 -2.707 -3.670 0.714 1.103 -0.815 0.695
C4 -1.490 -1.616 0.051 -0.284 0.087 -0.182
C5 -0.594 -0.834 0.657 -0.071 -0.045 0.039
C6 0.606 -0.366 -0.066 0.040 -0.007 0.006
O7 0.881 -0.620 -1.213 -0.008 -0.013 -0.012
O8 1.371 0.396 0.738 -0.022 -0.010 0.014
C9 2.565 0.928 0.140 -0.006 0.000 0.001
C10 2.295 2.203 -0.637 0.012 -0.005 -0.012
C11 3.602 2.684 -1.255 -0.026 0.029 -0.006
C12 1.679 3.273 0.254 0.017 -0.018 0.018
H13 -3.937 -1.991 -1.109 0.141 -1.131 -1.810
H14 -4.877 -2.026 0.383 -1.661 -1.209 0.920
H15 -4.010 -0.557 -0.083 -0.080 -3.188 -0.121
H16 -2.784 -1.772 1.713 -0.282 0.078 -0.147
H17 -2.645 -4.067 -0.301 0.021 0.048 0.027
H18 -3.615 -4.061 1.172 0.049 0.051 0.005
H19 -1.850 -4.039 1.274 0.055 -0.241 0.040
H20 -1.303 -1.894 -0.982 0.005 -0.003 -0.022
H21 -0.710 -0.514 1.683 -0.010 0.012 0.006
H22 3.228 1.128 0.981 -0.001 -0.003 0.000
H23 3.005 0.168 -0.503 0.004 0.003 0.001
H24 1.597 1.956 -1.439 -0.005 0.001 -0.004
H25 4.029 1.935 -1.920 0.003 -0.008 -0.001
H26 4.335 2.908 -0.477 0.003 -0.002 0.001
H27 3.442 3.596 -1.831 0.004 -0.020 0.011
H28 1.464 4.174 -0.318 -0.005 0.019 -0.011
H29 2.368 3.541 1.057 0.001 0.005 -0.002
H30 0.752 2.928 0.708 -0.007 -0.002 -0.001